## Reaction energies, calculated (gas phase, 298.15 K, ±0.5 kcal/mol)

reaction,type,heat of reaction (kcal/mol)
C=CCSC=CCl + Cl -> ClC=CSCCCCl,addition of hydrogen chloride to the C=C bond,-15.1
C=CCSC=CCl + [H][H] -> C=CCSCCCl,hydrogenation of the C=C bond,-29.3
C=CCSC=CCl + O -> OCCCSC=CCl,addition of water to the C=C bond,-8.7
C=CCSC=CCl + C -> C=C + CCSC=CCl,exchange of groups with methane,5.6
C=CCSC=CF + C -> C=CC + CSC=CF,exchange of groups with methane,4.0
C=CCSC=CF + Br -> C=CCSC(Br)CF,addition of hydrogen bromide to the C=C bond,-16.0
C=CCSC=CF + [H][H] -> CCCSC=CF,hydrogenation of the C=C bond,-29.7
C=CCSC=CF + BrBr -> C=CCSC(Br)C(F)Br,addition of bromine to the C=C bond,-25.3
C=CCSC=CN + C -> C=CC + CSC=CN,exchange of groups with methane,3.7
C=CCSC=CN + Cl -> C=CCSCC(N)Cl,addition of hydrogen chloride to the C=C bond,-11.7
C=CCSC=CN + Br -> NC=CSCCCBr,addition of hydrogen bromide to the C=C bond,-16.4
C=CCSC=CN + OO -> C=CCS(=O)C=CN + O,oxidation of the sulfur atom with hydrogen peroxide,-49.5
C=CCSC=CNC(C)=O + C -> C=CC + CSC=CNC(C)=O,exchange of groups with methane,3.8
C=CCSC=CNC(C)=O + Br -> CC(=O)NC=CSCC(C)Br,addition of hydrogen bromide to the C=C bond,-19.6
C=CCSC=CNC(C)=O + [H][H] -> CCCSC=CNC(C)=O,hydrogenation of the C=C bond,-30.3
C=CCSC=CNC(C)=O + Cl -> CC(=O)NC=CSCC(C)Cl,addition of hydrogen chloride to the C=C bond,-14.9